**Enthalpies of isomers (calculated, gas phase, 298.15 K, ±0.009 eV)**

C9H14O:

| isomer | ΔH relative to the lowest isomer listed (eV) |
| --- | --- |
| C#C[C@@H]1CCC[C@@H](OC)C1 | 0.000 |
| C#C[C@@H]1CCC[C@H](OC)C1 | 0.012 |

C6H9ClO3:

| isomer | ΔH relative to the lowest isomer listed (eV) |
| --- | --- |
| O=C1OC[C@@H](CCl)[C@@H]1CO | 0.000 |
| O=C1OC[C@@H](CCl)[C@H]1CO | 0.027 |